Proton affinities of CC(=O)Oc1ccncc1Br (computed, gas phase, 298.15 K, machine-learned potential, ±2 kJ/mol)

ion formed,atom,proton affinity (kJ/mol)
CC(=O)Oc1cc[nH+]cc1Br,N,925.2
CC(=[OH+])Oc1ccncc1Br,O,799.9